Computed reaction thermochemistry (isolated molecules, 298.15 K, from a machine-learned potential, ±3 kJ/mol)

| reaction | type | ΔH (kJ/mol) |
| --- | --- | --- |
| CS(=O)(=O)C(O)C=CC=O + C=CC=C (1,3-butadiene) ⇌ CS(=O)(=O)C(O)C1CC=CCC1C=O | Diels-Alder reaction with 1,3-butadiene | -166 |
| CS(=O)(=O)C(O)C=CC=O + Cl (hydrogen chloride) ⇌ CS(=O)(=O)C(O)C(Cl)CC=O | addition of hydrogen chloride to the C=C bond | -53 |
| CS(=O)(=O)C(O)C=CC=O + ClCl (chlorine) ⇌ O=CC=CC(O)S(=O)(=O)CCl + Cl (hydrogen chloride) | chlorination of a saturated carbon | -84 |
| CS(=O)(=O)C(O)C=CC=O + NO (hydroxylamine) ⇌ CS(=O)(=O)C(O)C=CC=NO + O (water) | oxime formation | -62 |
| CS(=O)(=O)C(O)C=CC=O + OO (hydrogen peroxide) ⇌ CS(=O)(=O)C(O)C=CC(=O)O + O (water) | oxidation of the C(=O)-H group with hydrogen peroxide | -364 |
| CS(=O)(=O)C(O)C=CC=O + [H][H] (hydrogen) ⇌ CS(=O)(=O)C(O)C=CCO | hydrogenation of the C=O bond | -79 |
| CS(=O)(=O)C(O)C=CC=O + Br (hydrogen bromide) ⇌ CS(=O)(=O)C(O)CC(Br)C=O | addition of hydrogen bromide to the C=C bond | -59 |
| CS(=O)(=O)C(O)C=CC=O + CN (methylamine) ⇌ CN=CC=CC(O)S(C)(=O)=O + O (water) | imine formation with methylamine | -28 |
| CS(=O)C(=O)C=CC(O)C(F)(F)F + O (water) ⇌ CS(=O)C(=O)CC(O)C(O)C(F)(F)F | addition of water to the C=C bond | -56 |
| CS(=O)C(=O)C=CC(O)C(F)(F)F + C (methane) ⇌ CC(O)C=CC(=O)S(C)=O + FC(F)F (fluoroform) | exchange of groups with methane | 24 |
| CS(=O)C(=O)C=CC(O)C(F)(F)F + Br (hydrogen bromide) ⇌ CS(=O)C(=O)CC(Br)C(O)C(F)(F)F | addition of hydrogen bromide to the C=C bond | -60 |
| CS(=O)C(=O)C=CC(O)C(F)(F)F + Cl (hydrogen chloride) ⇌ CS(=O)C(=O)CC(Cl)C(O)C(F)(F)F | addition of hydrogen chloride to the C=C bond | -53 |
| CS(=O)C(=O)C=CC(O)C(F)(F)F + O (water) ⇌ CS(=O)C(=O)C(O)CC(O)C(F)(F)F | addition of water to the C=C bond | -59 |
| CS(=O)C(=O)C=CC(O)C(F)(F)F + ClCl (chlorine) ⇌ CS(=O)C(=O)C=CC(O)(Cl)C(F)(F)F + Cl (hydrogen chloride) | chlorination of a saturated carbon | -113 |
| CS(=O)C(=O)C=CC(O)C(F)(F)F ⇌ CS(=O)C(=O)C=CC(=O)C(F)(F)F + [H][H] (hydrogen) | loss of hydrogen from the alcohol | 105 |
| CS(=O)C(=O)C=CC(O)C(F)(F)F + ClCl (chlorine) ⇌ O=C(C=CC(O)C(F)(F)F)S(=O)CCl + Cl (hydrogen chloride) | chlorination of a saturated carbon | -96 |
| CS(=O)C(=O)C=CC(O)C1CC1 + ClCl (chlorine) ⇌ CS(=O)C(=O)C=CC(O)C1(Cl)CC1 + Cl (hydrogen chloride) | chlorination of a saturated carbon | -120 |
| CS(=O)C(=O)C=CC(O)C1CC1 + Cl (hydrogen chloride) ⇌ CS(=O)C(=O)CC(Cl)C(O)C1CC1 | addition of hydrogen chloride to the C=C bond | -57 |
| CS(=O)C(=O)C=CC(O)C1CC1 + C (methane) ⇌ CC1CC1 (methylcyclopropane) + CS(=O)C(=O)C=CCO | exchange of groups with methane | 28 |
| CS(=O)C(=O)C=CC(O)C1CC1 + [H][H] (hydrogen) ⇌ CS(=O)C(=O)CCC(O)C1CC1 | hydrogenation of the C=C bond | -122 |
| CS(=O)C(=O)C=CC(O)C1CC1 + Br (hydrogen bromide) ⇌ CS(=O)C(=O)CC(Br)C(O)C1CC1 | addition of hydrogen bromide to the C=C bond | -68 |
| CS(=O)C(=O)C=CC(O)C1CC1 + C=CC=C (1,3-butadiene) ⇌ CS(=O)C(=O)C1CC=CCC1C(O)C1CC1 | Diels-Alder reaction with 1,3-butadiene | -170 |
| CS(=O)C(=O)C=CC(O)C1CC1 + BrBr (bromine) ⇌ CS(=O)C(=O)C(Br)C(Br)C(O)C1CC1 | addition of bromine to the C=C bond | -105 |
| CS(=O)C(=O)C=CC(O)C1CC1 + Cl (hydrogen chloride) ⇌ CS(=O)C(=O)C(Cl)CC(O)C1CC1 | addition of hydrogen chloride to the C=C bond | -57 |
| CS(=O)C(=O)C=CCO ⇌ CS(=O)C(=O)C=CC=O + [H][H] (hydrogen) | loss of hydrogen from the alcohol | 80 |
| CS(=O)C(=O)C=CCO + C (methane) ⇌ CC=CCO + CS(=O)C=O | exchange of groups with methane | 57 |
| CS(=O)C(=O)C=CCO + BrBr (bromine) ⇌ CS(=O)C(=O)C(Br)C(Br)CO | addition of bromine to the C=C bond | -101 |
| CS(=O)C(=O)C=CCO + ClCl (chlorine) ⇌ CS(=O)C(=O)C=CC(O)Cl + Cl (hydrogen chloride) | chlorination of a saturated carbon | -124 |
| CS(=O)C(=O)C=CCO + Br (hydrogen bromide) ⇌ CS(=O)C(=O)C(Br)CCO | addition of hydrogen bromide to the C=C bond | -60 |
| CS(=O)C(=O)C=CCO + O (water) ⇌ CS(=O)C(=O)CC(O)CO | addition of water to the C=C bond | -52 |
| CS(=O)C(=O)C=CCO + Br (hydrogen bromide) ⇌ CS(=O)C(=O)CC(Br)CO | addition of hydrogen bromide to the C=C bond | -73 |
| CS(=O)C(=O)C=CCO + C=CC=C (1,3-butadiene) ⇌ CS(=O)C(=O)C1CC=CCC1CO | Diels-Alder reaction with 1,3-butadiene | -161 |
| CS(=O)C(O)C=CC(=O)Br + ClCl (chlorine) ⇌ O=C(Br)C=CC(O)S(=O)CCl + Cl (hydrogen chloride) | chlorination of a saturated carbon | -98 |
| CS(=O)C(O)C=CC(=O)Br + [H][H] (hydrogen) ⇌ CS(=O)C(O)CCC(=O)Br | hydrogenation of the C=C bond | -125 |
| CS(=O)C(O)C=CC(=O)Br + C=CC=C (1,3-butadiene) ⇌ CS(=O)C(O)C1CC=CCC1C(=O)Br | Diels-Alder reaction with 1,3-butadiene | -165 |
| CS(=O)C(O)C=CC(=O)Br + O (water) ⇌ CS(=O)C(O)C(O)CC(=O)Br | addition of water to the C=C bond | -39 |
| CS(=O)C(O)C=CC(=O)Br + C (methane) ⇌ C=CC(=O)Br + CC(O)S(C)=O | exchange of groups with methane | 19 |
| CS(=O)C(O)C=CC(=O)Br + Cl (hydrogen chloride) ⇌ CS(=O)C(O)CC(Cl)C(=O)Br | addition of hydrogen chloride to the C=C bond | -41 |
| CS(=O)C(O)C=CC(=O)Br ⇌ CS(=O)C(=O)C=CC(=O)Br + [H][H] (hydrogen) | loss of hydrogen from the alcohol | 98 |
| CS(=O)C(O)C=CC(=O)Br + BrBr (bromine) ⇌ CS(=O)C(O)C(Br)C(Br)C(=O)Br | addition of bromine to the C=C bond | -80 |
| CS(=O)C(O)C=CC(=O)C(C)(C)C + ClCl (chlorine) ⇌ CS(=O)C(O)C=CC(=O)C(C)(C)CCl + Cl (hydrogen chloride) | chlorination of a saturated carbon | -115 |
| CS(=O)C(O)C=CC(=O)C(C)(C)C ⇌ CS(=O)C(=O)C=CC(=O)C(C)(C)C + [H][H] (hydrogen) | loss of hydrogen from the alcohol | 94 |
| CS(=O)C(O)C=CC(=O)C(C)(C)C + O (water) ⇌ CS(=O)C(O)CC(O)C(=O)C(C)(C)C | addition of water to the C=C bond | -31 |
| CS(=O)C(O)C=CC(=O)C(C)(C)C + O (water) ⇌ CS(=O)C(O)C=CC(O)(O)C(C)(C)C | hydration of the carbonyl group | -14 |
| CS(=O)C(O)C=CC(=O)C(C)(C)C + ClCl (chlorine) ⇌ CS(=O)C(O)(Cl)C=CC(=O)C(C)(C)C + Cl (hydrogen chloride) | chlorination of a saturated carbon | -126 |
| CS(=O)C(O)C=CC(=O)C(C)(C)C + C=CC=C (1,3-butadiene) ⇌ CS(=O)C(O)C1CC=CCC1C(=O)C(C)(C)C | Diels-Alder reaction with 1,3-butadiene | -155 |
| CS(=O)C(O)C=CC(=O)C(C)(C)C + NO (hydroxylamine) ⇌ CS(=O)C(O)C=CC(=NO)C(C)(C)C + O (water) | oxime formation | -24 |
| CS(=O)C(O)C=CC(=O)C(C)(C)C + Cl (hydrogen chloride) ⇌ CS(=O)C(O)C(Cl)CC(=O)C(C)(C)C | addition of hydrogen chloride to the C=C bond | -54 |
| CS(=O)C(O)C=CC(=O)c1ccc([N+](=O)[O-])cc1 + O (water) ⇌ CS(=O)C(O)C=CC(O)(O)c1ccc([N+](=O)[O-])cc1 | hydration of the carbonyl group | -6 |
| CS(=O)C(O)C=CC(=O)c1ccc([N+](=O)[O-])cc1 + Br (hydrogen bromide) ⇌ CS(=O)C(O)CC(Br)C(=O)c1ccc([N+](=O)[O-])cc1 | addition of hydrogen bromide to the C=C bond | -61 |
| CS(=O)C(O)C=CC(=O)c1ccc([N+](=O)[O-])cc1 + ClCl (chlorine) ⇌ O=C(C=CC(O)S(=O)CCl)c1ccc([N+](=O)[O-])cc1 + Cl (hydrogen chloride) | chlorination of a saturated carbon | -92 |
| CS(=O)C(O)C=CC(=O)c1ccc([N+](=O)[O-])cc1 + Cl (hydrogen chloride) ⇌ CS(=O)C(O)C(Cl)CC(=O)c1ccc([N+](=O)[O-])cc1 | addition of hydrogen chloride to the C=C bond | -53 |
| CS(=O)C(O)C=CC(=O)c1ccc([N+](=O)[O-])cc1 + NO (hydroxylamine) ⇌ CS(=O)C(O)C=CC(=NO)c1ccc([N+](=O)[O-])cc1 + O (water) | oxime formation | -38 |
| CS(=O)C(O)C=CC(=O)c1ccc([N+](=O)[O-])cc1 + CO (methanol) ⇌ COC(O)(C=CC(O)S(C)=O)c1ccc([N+](=O)[O-])cc1 | addition of methanol to the carbonyl group | -21 |
| CS(=O)C(O)C=CC(=O)c1ccc([N+](=O)[O-])cc1 + [H][H] (hydrogen) ⇌ CS(=O)C(O)C=CC(O)c1ccc([N+](=O)[O-])cc1 | hydrogenation of the C=O bond | -49 |
| CS(=O)C(O)C=CC(=O)c1ccc([N+](=O)[O-])cc1 + O (water) ⇌ CS(=O)C(O)C(O)CC(=O)c1ccc([N+](=O)[O-])cc1 | addition of water to the C=C bond | -50 |
| CSC(=O)C=CC(O)c1ccncc1 + Cl (hydrogen chloride) ⇌ CSC(=O)CC(Cl)C(O)c1ccncc1 | addition of hydrogen chloride to the C=C bond | -67 |
| CSC(=O)C=CC(O)c1ccncc1 + O[N+](=O)[O-] (nitric acid) ⇌ CSC(=O)C=CC(O)c1ccnc([N+](=O)[O-])c1 + O (water) | nitration of the aromatic ring with nitric acid | -123 |
| CSC(=O)C=CC(O)c1ccncc1 + BrBr (bromine) ⇌ CSC(=O)C(Br)C(Br)C(O)c1ccncc1 | addition of bromine to the C=C bond | -100 |
| CSC(=O)C=CC(O)c1ccncc1 + O[N+](=O)[O-] (nitric acid) ⇌ CSC(=O)C=CC(O)c1ccncc1[N+](=O)[O-] + O (water) | nitration of the aromatic ring with nitric acid | -113 |
| CSC(=O)C=CC(O)c1ccncc1 + ClCl (chlorine) ⇌ CSC(=O)C=CC(O)c1ccnc(Cl)c1 + Cl (hydrogen chloride) | chlorination of the aromatic ring | -130 |
| CSC(=O)C=CC(O)c1ccncc1 + O (water) ⇌ CSC(=O)CC(O)C(O)c1ccncc1 | addition of water to the C=C bond | -52 |
| CSC(=O)C=CC(O)c1ccncc1 + C (methane) ⇌ C=CC(O)c1ccncc1 + CSC(C)=O | exchange of groups with methane | 22 |
| CSC(=O)C=CC(O)c1ccncc1 + OO (hydrogen peroxide) ⇌ CS(=O)C(=O)C=CC(O)c1ccncc1 + O (water) | oxidation of the sulfur atom with hydrogen peroxide | -167 |